# Enthalpies of homolysis of CC(=O)NC1CC(C(=O)O)CCC1=O (computed, isolated molecules, 298.15 K, ±0.6 kcal/mol)

bond  radicals formed                      enthalpy of homolysis (kcal/mol)
C-H   CC(=O)N[C]1CC(C(=O)O)CCC1=O + [H]    81.6
C-C   [CH3] + O=[C]NC1CC(C(=O)O)CCC1=O     89.2
C-N   CC([NH])=O + O=C1[CH]CC(C(=O)O)CC1   90.3
C-C   CC(=O)NC1C[CH]CCC1=O + O=[C]O        91.4
C-H   CC(=O)NC1C[C](C(=O)O)CCC1=O + [H]    91.9
C-H   CC(=O)NC1CC(C(=O)O)C[CH]C1=O + [H]   92.4
C-H   [CH2]C(=O)NC1CC(C(=O)O)CCC1=O + [H]  98.6
C-N   C[C]=O + [NH]C1CC(C(=O)O)CCC1=O      99.1
C-H   CC(=O)NC1CC(C(=O)O)[CH]CC1=O + [H]   99.6
C-H   CC(=O)NC1[CH]C(C(=O)O)CCC1=O + [H]   100.7
N-H   CC(=O)[N]C1CC(C(=O)O)CCC1=O + [H]    109.5
C-O   CC(=O)NC1CC([C]=O)CCC1=O + [OH]      109.7
O-H   CC(=O)NC1CC(C([O])=O)CCC1=O + [H]    110.4